Bond strengths, computed (gas phase, 298.15 K, some bonds left out, ±2 kJ/mol)

CCN1CCC(S)C1

bond: radicals formed | bond dissociation enthalpy (kJ/mol)
C-S: CCN1C[CH]CC1 + [SH] | 303.9
C-N: [CH2]C + SC1CC[N]C1 | 327.2
C-C: [CH3] + [CH2]N1CCC(S)C1 | 343.4
S-H: CCN1CCC([S])C1 + [H] | 367.0
C-H: CCN1[CH]C(S)CC1 + [H] | 375.4
C-H: CCN1[CH]CC(S)C1 + [H] | 381.2
C-H: CCN1CC[C](S)C1 + [H] | 386.1
C-H: C[CH]N1CCC(S)C1 + [H] | 386.6
C-H: CCN1C[CH]C(S)C1 + [H] | 401.8
C-H: [CH2]CN1CCC(S)C1 + [H] | 425.0

CCN1CCC(SC)C1

C-S: CCN1C[CH]CC1 + C[S] | 296.7
C-S: CCN1CCC([S])C1 + [CH3] | 310.6
C-N: [CH2]C + CSC1CC[N]C1 | 327.5
C-C: [CH3] + [CH2]N1CCC(SC)C1 | 344.6
C-H: CCN1[CH]C(SC)CC1 + [H] | 372.5
C-H: CCN1[CH]CC(SC)C1 + [H] | 382.5
C-H: CCN1CC[C](SC)C1 + [H] | 383.5
C-H: C[CH]N1CCC(SC)C1 + [H] | 387.5
C-H: [CH2]SC1CCN(CC)C1 + [H] | 391.6
C-H: CCN1C[CH]C(SC)C1 + [H] | 408.7
C-H: [CH2]CN1CCC(SC)C1 + [H] | 425.0

CCN1CCCC1

C-N: [CH2]C + C1CC[N]C1 | 324.4
C-C: [CH3] + [CH2]N1CCCC1 | 343.7
C-H: CCN1[CH]CCC1 + [H] | 380.6
C-H: C[CH]N1CCCC1 + [H] | 386.3
C-H: CCN1C[CH]CC1 + [H] | 407.7
C-H: [CH2]CN1CCCC1 + [H] | 424.5

CN(C)C1CCN(F)C1

F-N: CN(C)C1CC[N]C1 + [F] | 288.5
C-N: C[N]C + FN1C[CH]CC1 | 324.2
C-N: [CH3] + C[N]C1CCN(F)C1 | 325.3
C-H: CN(C)[C]1CCN(F)C1 + [H] | 383.6
C-H: [CH2]N(C)C1CCN(F)C1 + [H] | 390.5
C-H: CN(C)C1[CH]CN(F)C1 + [H] | 415.0

CN(C)C1CCN(O)C1

N-O: CN(C)C1CC[N]C1 + [OH] | 248.6
O-H: CN(C)C1CCN([O])C1 + [H] | 303.1
C-N: C[N]C + ON1C[CH]CC1 | 324.3
C-N: [CH3] + C[N]C1CCN(O)C1 | 324.3
C-H: CN(C)[C]1CCN(O)C1 + [H] | 381.9
C-H: [CH2]N(C)C1CCN(O)C1 + [H] | 386.8
C-H: CN(C)C1[CH]N(O)CC1 + [H] | 391.6
C-H: CN(C)C1C[CH]N(O)C1 + [H] | 391.9
C-H: CN(C)C1[CH]CN(O)C1 + [H] | 414.4

CN(C)N1CCC(N)C1

N-N: C[N]C + NC1CC[N]C1 | 227.1
C-N: [CH3] + C[N]N1CCC(N)C1 | 262.9
C-N: CN(C)N1C[CH]CC1 + [NH2] | 355.6
C-H: CN(C)N1[CH]C(N)CC1 + [H] | 380.2
C-H: CN(C)N1[CH]CC(N)C1 + [H] | 381.3
C-H: CN(C)N1CC[C](N)C1 + [H] | 384.1
C-H: [CH2]N(C)N1CCC(N)C1 + [H] | 388.6
C-H: CN(C)N1C[CH]C(N)C1 + [H] | 412.2
N-H: CN(C)N1CCC([NH])C1 + [H] | 418.1

CN(C)N1CCC(O)C1

N-N: C[N]C + OC1CC[N]C1 | 232.3
C-N: [CH3] + C[N]N1CCC(O)C1 | 265.7
C-H: CN(C)N1[CH]C(O)CC1 + [H] | 376.1
C-H: CN(C)N1[CH]CC(O)C1 + [H] | 384.4
C-H: [CH2]N(C)N1CCC(O)C1 + [H] | 389.4
C-O: CN(C)N1C[CH]CC1 + [OH] | 398.3
C-H: CN(C)N1CC[C](O)C1 + [H] | 402.8
C-H: CN(C)N1C[CH]C(O)C1 + [H] | 412.1
O-H: CN(C)N1CCC([O])C1 + [H] | 443.9

CN1CCC(Br)C1

C-Br: CN1C[CH]CC1 + [Br] | 288.1
C-N: [CH3] + BrC1CC[N]C1 | 321.9
C-H: CN1[CH]CC(Br)C1 + [H] | 381.5
C-H: [CH2]N1CCC(Br)C1 + [H] | 388.8
C-H: CN1CC[C](Br)C1 + [H] | 404.7
C-H: CN1C[CH]C(Br)C1 + [H] | 405.5